Proton affinities of c1ccc(Cc2csc(C3CC3)n2)cc1, calculated (isolated molecules, 298.15 K, ±3 kJ/mol):

ion formed                     atom  proton affinity (kJ/mol)
c1ccc(Cc2csc(C3CC3)[nH+]2)cc1  N     962